## Electron affinities of radicals, computed (isolated molecules, 298.15 K, ±0.03 eV)

radical: anion, electron affinity (eV)
- CC(=O)c1cc(C#N)nc(C[NH])n1: CC(=O)c1cc(C#N)nc(C[NH-])n1, 1.921
- [CH2]C(=O)Oc1nc(N)cc(-c2ccccc2)n1: [CH2-]C(=O)Oc1nc(N)cc(-c2ccccc2)n1, 2.214
- [CH2]C(=O)c1cc(-c2ccccc2)nc(C(C)C)n1: [CH2-]C(=O)c1cc(-c2ccccc2)nc(C(C)C)n1, 2.358
- [CH2]C(=O)Oc1cc(N(C)C)ncn1: [CH2-]C(=O)Oc1cc(N(C)C)ncn1, 2.442
- [CH2]C(=O)Oc1cc(N)nc(CN)n1: [CH2-]C(=O)Oc1cc(N)nc(CN)n1, 2.545
- [CH2]C(=O)Oc1cc(CN)nc(N)n1: [CH2-]C(=O)Oc1cc(CN)nc(N)n1, 2.562
- [CH2]C(=O)Oc1nc(C(C)C)cc(S(C)(=O)=O)n1: [CH2-]C(=O)Oc1nc(C(C)C)cc(S(C)(=O)=O)n1, 2.689
- [CH2]S(=O)(=O)c1cc(C(C)C)nc(OC(C)=O)n1: [CH2-]S(=O)(=O)c1cc(C(C)C)nc(OC(C)=O)n1, 2.723
- [CH2]C(=O)Oc1nc(CN)cc(S(C)(=O)=O)n1: [CH2-]C(=O)Oc1nc(CN)cc(S(C)(=O)=O)n1, 2.783
- [CH2]C(=O)Oc1nc(O)cc(S(C)(=O)=O)n1: [CH2-]C(=O)Oc1nc(O)cc(S(C)(=O)=O)n1, 2.793
- [CH2]S(=O)(=O)c1cc(CN)nc(OC(C)=O)n1: [CH2-]S(=O)(=O)c1cc(CN)nc(OC(C)=O)n1, 2.800
- [CH2]C(=O)c1cc(C#N)nc(CN)n1: [CH2-]C(=O)c1cc(C#N)nc(CN)n1, 2.806
- [CH2]C(=O)Oc1cc(C(F)(F)F)nc(C2CC2)n1: [CH2-]C(=O)Oc1cc(C(F)(F)F)nc(C2CC2)n1, 2.840
- [CH2]S(=O)(=O)c1cc(O)nc(OC(C)=O)n1: [CH2-]S(=O)(=O)c1cc(O)nc(OC(C)=O)n1, 2.846
- CC(=O)Oc1cc(CN)nc([NH])n1: CC(=O)Oc1cc(CN)nc([NH-])n1, 2.922
- [CH2]C(=O)Oc1cc(C2CC2)nc([N+](=O)[O-])n1: [CH2-]C(=O)Oc1cc(C2CC2)nc([N+](=O)[O-])n1, 2.984
- [CH2]C(=O)Oc1cc(Cl)nc(C(N)=O)n1: [CH2-]C(=O)Oc1cc(Cl)nc(C(N)=O)n1, 3.018
- CC(=O)Oc1cc([NH])nc(CN)n1: CC(=O)Oc1cc([NH-])nc(CN)n1, 3.078
- CC(=O)Oc1nc([NH])cc(-c2ccccc2)n1: CC(=O)Oc1nc([NH-])cc(-c2ccccc2)n1, 3.133
- CC(=O)Oc1cc(Cl)nc(C([NH])=O)n1: CC(=O)Oc1cc(Cl)nc(C([NH-])=O)n1, 3.471
- CC(=O)Oc1nc([O])cc(S(C)(=O)=O)n1: CC(=O)Oc1nc([O-])cc(S(C)(=O)=O)n1, 4.393